Vibrations, computed (gas phase, harmonic)

CC(=O)O[C@H]1C[C@@H](S)CCC1=O, C8H12O3S:

Harmonic vibrations (cm^-1): 50, 59, 78, 88, 115, 181, 190, 202, 234, 298, 303, 329, 389, 432, 457, 481, 579, 611, 675, 696, 745, 777, 857, 903, 922, 929, 949, 998, 1019, 1071, 1073, 1094, 1124, 1131, 1154, 1178, 1240, 1266, 1278, 1286, 1305, 1332, 1351, 1366, 1377, 1400, 1417, 1479, 1480, 1488, 1493, 1506, 1793, 1813, 2693, 3028, 3035, 3041, 3046, 3056, 3068, 3107, 3114, 3126, 3144, 3184
Zero-point energy: 121.1 kcal/mol
Entropy at 298.15 K (vibrations below 60 cm^-1 counted as 60): 470.3 J/(mol K)
Rotational constants (GHz): 1.652, 0.441, 0.380

CC(=O)O[C@H]1CCC(=O)[C@H](C#N)C1, C9H11NO3:

Harmonic vibrations (cm^-1): 48, 53, 67, 73, 103, 139, 174, 212, 224, 323, 331, 382, 418, 436, 470, 517, 592, 603, 632, 649, 725, 752, 847, 868, 898, 948, 964, 990, 1039, 1053, 1064, 1073, 1098, 1112, 1154, 1166, 1231, 1257, 1273, 1308, 1331, 1344, 1373, 1385, 1395, 1402, 1416, 1477, 1480, 1487, 1488, 1503, 1792, 1805, 2302, 3044, 3053, 3054, 3064, 3066, 3102, 3118, 3120, 3131, 3140, 3185
Zero-point energy: 120.5 kcal/mol
Entropy at 298.15 K (vibrations below 60 cm^-1 counted as 60): 473.4 J/(mol K)
Rotational constants (GHz): 1.534, 0.475, 0.421

CC(=O)O[C@H]1CCC(=O)[C@H](C(F)(F)F)C1, C9H11F3O3:

Harmonic vibrations (cm^-1): 40, 44, 53, 70, 86, 97, 132, 177, 224, 261, 282, 292, 341, 365, 399, 453, 490, 508, 537, 562, 581, 612, 654, 713, 749, 765, 829, 861, 902, 935, 973, 996, 1016, 1052, 1072, 1075, 1090, 1142, 1150, 1179, 1205, 1226, 1263, 1278, 1282, 1289, 1311, 1338, 1358, 1365, 1390, 1405, 1413, 1428, 1480, 1481, 1488, 1498, 1514, 1781, 1802, 3045, 3052, 3055, 3067, 3097, 3100, 3112, 3123, 3132, 3142, 3183
Zero-point energy: 125.0 kcal/mol
Entropy at 298.15 K (vibrations below 60 cm^-1 counted as 60): 507.3 J/(mol K)
Rotational constants (GHz): 0.982, 0.406, 0.325